**Calculated reaction enthalpies from bond strengths (isolated molecules, 298.15 K, bond dissociation enthalpies in kJ/mol, ±2 kJ/mol)**

CC(F)c1ccc(Cl)cc1 + ClCl → Clc1ccc(Cl)cc1 + CC(F)Cl; broken C-C in CC(F)c1ccc(Cl)cc1 432.5, Cl-Cl in ClCl 242.0; formed C-Cl in Clc1ccc(Cl)cc1 405.5, C-Cl in CC(F)Cl 357.7; ΔH 674.5 - 763.2 = -88.7 kJ/mol

CC(F)c1ccncc1 + S → Sc1ccncc1 + CCF; broken C-C in CC(F)c1ccncc1 428.0, S-H in S 380.5; formed C-S in Sc1ccncc1 366.7, C-H in CCF 415.0; ΔH 808.5 - 781.7 = 26.8 kJ/mol